Tautomeric equilibria, computed (gas phase, 298.15 K, from a machine-learned potential, ±1.9 kJ/mol)

tautomer A,tautomer B,ΔH (A to B) (kJ/mol),ΔG (A to B) (kJ/mol),B at equilibrium (%)
CC(Oc1ccccc1)C(=O)O,CC(Oc1ccccc1)=C(O)O,93,90,<1
CC(S)C(=O)O,CC(=S)C(O)O,98,98,<1
CC(S)C(=O)O,CC(S)=C(O)O,80,80,<1
CC(S)C(=O)O,C=C(S)C(O)O,108,109,<1
CCC(C(=O)O)c1ccco1,CCC(=C(O)O)c1ccco1,68,70,<1
CCCC(C(=O)O)C(C)C,CCCC(=C(O)O)C(C)C,110,109,<1
CCCC(C(=O)O)S(C)=O,CCCC(=C(O)O)S(C)=O,67,68,<1
CCCC(C)C(=O)O,CCCC(C)=C(O)O,106,104,<1
CCCC(O)C(=O)O,CCC=C(O)C(O)O,100,99,<1
CCCC(O)C(=O)O,CCCC(=O)C(O)O,59,58,<1
CCCC(O)C(=O)O,CCCC(O)=C(O)O,107,104,<1
CN(C)CC(CC(=O)O)C(=O)O,CN(C)CC(C=C(O)O)C(=O)O,99,98,<1
CN(C)CC(CC(=O)O)C(=O)O,CN(C)CC(CC(=O)O)=C(O)O,77,75,<1
CN(C)CC(CC(=O)O)C(=O)O,CN(C)CC(C=C(O)O)=C(O)O,157,156,<1
CN(C)CC(F)C(=O)O,CN(C)CC(F)=C(O)O,91,90,<1
CN(C)CCC(=O)O,CN(C)CC=C(O)O,82,82,<1
COC(=O)CC(C(=O)O)S(C)(=O)=O,COC(O)=CC(=C(O)O)S(C)(=O)=O,138,142,<1
COC(=O)CC(C(=O)O)S(C)(=O)=O,COC(O)=CC(C(=O)O)S(C)(=O)=O,98,100,<1
COC(=O)CC(C(=O)O)S(C)(=O)=O,COC(=O)CC(=C(O)O)S(C)(=O)=O,50,53,<1
COC(=O)CC(C)C(=O)O,COC(=O)CC(C)=C(O)O,91,92,<1
COC(=O)CC(C)C(=O)O,COC(O)=CC(C)=C(O)O,194,195,<1
COC(=O)CC(C)C(=O)O,COC(O)=CC(C)C(=O)O,105,107,<1